**Torsional profiles (calculated, isolated molecules, the rest relaxed at each angle, atoms numbered as in the SMILES, hydrogens last, ±0.1 kcal/mol)**

CSC1C=CCC=C1

{"c1_s2_c3_c4_angle_degrees": 0, "energy_kcal_per_mol": 5.7}
{"c1_s2_c3_c4_angle_degrees": 30, "energy_kcal_per_mol": 2.8}
{"c1_s2_c3_c4_angle_degrees": 60, "energy_kcal_per_mol": 0.0}
{"c1_s2_c3_c4_angle_degrees": 90, "energy_kcal_per_mol": 2.0}
{"c1_s2_c3_c4_angle_degrees": 120, "energy_kcal_per_mol": 3.7}
{"c1_s2_c3_c4_angle_degrees": 150, "energy_kcal_per_mol": 2.9}
{"c1_s2_c3_c4_angle_degrees": 180, "energy_kcal_per_mol": 3.0}
{"c1_s2_c3_c4_angle_degrees": 210, "energy_kcal_per_mol": 2.9}
{"c1_s2_c3_c4_angle_degrees": 240, "energy_kcal_per_mol": 3.7}
{"c1_s2_c3_c4_angle_degrees": 270, "energy_kcal_per_mol": 2.0}
{"c1_s2_c3_c4_angle_degrees": 300, "energy_kcal_per_mol": 0.0}
{"c1_s2_c3_c4_angle_degrees": 330, "energy_kcal_per_mol": 2.8}

CC(=O)/N=C/C(F)F

{"n4_c5_c6_f7_angle_degrees": 0, "energy_kcal_per_mol": 2.6}
{"n4_c5_c6_f7_angle_degrees": 30, "energy_kcal_per_mol": 2.3}
{"n4_c5_c6_f7_angle_degrees": 60, "energy_kcal_per_mol": 2.2}
{"n4_c5_c6_f7_angle_degrees": 90, "energy_kcal_per_mol": 1.0}
{"n4_c5_c6_f7_angle_degrees": 120, "energy_kcal_per_mol": 0.0}
{"n4_c5_c6_f7_angle_degrees": 150, "energy_kcal_per_mol": 0.4}
{"n4_c5_c6_f7_angle_degrees": 180, "energy_kcal_per_mol": 1.7}
{"n4_c5_c6_f7_angle_degrees": 210, "energy_kcal_per_mol": 0.4}
{"n4_c5_c6_f7_angle_degrees": 240, "energy_kcal_per_mol": 0.0}
{"n4_c5_c6_f7_angle_degrees": 270, "energy_kcal_per_mol": 1.0}
{"n4_c5_c6_f7_angle_degrees": 300, "energy_kcal_per_mol": 2.2}
{"n4_c5_c6_f7_angle_degrees": 330, "energy_kcal_per_mol": 2.3}

CO/C=C/C(C)(C)C

{"c1_o2_c3_c4_angle_degrees": 0, "energy_kcal_per_mol": 0.0}
{"c1_o2_c3_c4_angle_degrees": 30, "energy_kcal_per_mol": 1.8}
{"c1_o2_c3_c4_angle_degrees": 60, "energy_kcal_per_mol": 4.9}
{"c1_o2_c3_c4_angle_degrees": 90, "energy_kcal_per_mol": 4.8}
{"c1_o2_c3_c4_angle_degrees": 120, "energy_kcal_per_mol": 3.2}
{"c1_o2_c3_c4_angle_degrees": 150, "energy_kcal_per_mol": 2.2}
{"c1_o2_c3_c4_angle_degrees": 180, "energy_kcal_per_mol": 2.2}
{"c1_o2_c3_c4_angle_degrees": 210, "energy_kcal_per_mol": 2.2}
{"c1_o2_c3_c4_angle_degrees": 240, "energy_kcal_per_mol": 3.2}
{"c1_o2_c3_c4_angle_degrees": 270, "energy_kcal_per_mol": 4.8}
{"c1_o2_c3_c4_angle_degrees": 300, "energy_kcal_per_mol": 4.9}
{"c1_o2_c3_c4_angle_degrees": 330, "energy_kcal_per_mol": 1.8}

C=C/C=N/c1ccco1

{"c3_n4_c5_c6_angle_degrees": 0, "energy_kcal_per_mol": 2.3}
{"c3_n4_c5_c6_angle_degrees": 30, "energy_kcal_per_mol": 2.4}
{"c3_n4_c5_c6_angle_degrees": 60, "energy_kcal_per_mol": 4.0}
{"c3_n4_c5_c6_angle_degrees": 90, "energy_kcal_per_mol": 6.4}
{"c3_n4_c5_c6_angle_degrees": 120, "energy_kcal_per_mol": 4.9}
{"c3_n4_c5_c6_angle_degrees": 150, "energy_kcal_per_mol": 1.3}
{"c3_n4_c5_c6_angle_degrees": 180, "energy_kcal_per_mol": 0.0}
{"c3_n4_c5_c6_angle_degrees": 210, "energy_kcal_per_mol": 1.3}
{"c3_n4_c5_c6_angle_degrees": 240, "energy_kcal_per_mol": 4.9}
{"c3_n4_c5_c6_angle_degrees": 270, "energy_kcal_per_mol": 6.4}
{"c3_n4_c5_c6_angle_degrees": 300, "energy_kcal_per_mol": 4.0}
{"c3_n4_c5_c6_angle_degrees": 330, "energy_kcal_per_mol": 2.4}